## Calculated electron affinities of radicals (gas phase, 298.15 K, ±0.5 kcal/mol)

radical: anion | electron affinity (kcal/mol)
CN(C)C1CCCC(C[NH])O1: CN(C)C1CCCC(C[NH-])O1 | 19.1
C=C[C](NCC(C)=O)C(=O)O: C=C[C-](NCC(C)=O)C(=O)O | 38.0
C[C](C#N)CC(C)=O: CC(=O)C[C-](C)C#N | 38.2
CN(C)c1ccc([NH])nc1: CN(C)c1ccc([NH-])nc1 | 38.7
C=CC(N[CH]C(C)=O)C(=O)O: C=CC(N[CH-]C(C)=O)C(=O)O | 44.0
CS(=O)(=O)CO[CH]C#N: CS(=O)(=O)CO[CH-]C#N | 44.5
[CH2]C(=O)Nc1cnc(SC)nc1: [CH2-]C(=O)Nc1cnc(SC)nc1 | 52.0
NC(=O)[CH]CCC(=O)O: NC(=O)[CH-]CCC(=O)O | 54.5
CC(=O)[CH]C(C)C#N: CC(=O)[CH-]C(C)C#N | 54.7
NC(=O)CC[CH]C(=O)O: NC(=O)CC[CH-]C(=O)O | 55.0
[CH2]C(=O)CC(C)C#N: [CH2-]C(=O)CC(C)C#N | 55.1
CS(=O)(=O)[CH]OCC#N: CS(=O)(=O)[CH-]OCC#N | 56.6
O=C1OCC(CCl)[C]1c1ccc(F)cc1: O=C1OCC(CCl)[C-]1c1ccc(F)cc1 | 57.0
[CH2]C(=O)CNC(C=C)C(=O)O: C=CC(NCC([CH2-])=O)C(=O)O | 58.1
[CH2]S(=O)(=O)COCC#N: [CH2-]S(=O)(=O)COCC#N | 63.6
CSc1ncc([N]C(C)=O)cn1: CSc1ncc([N-]C(C)=O)cn1 | 71.2
[NH]C(=O)CCCC(=O)O: [NH-]C(=O)CCCC(=O)O | 90.0
NC(=O)CCCC([O])=O: NC(=O)CCCC(=O)[O-] | 91.2